# Acidities (computed, isolated molecules, 298.15 K, from a machine-learned potential, ±2 kJ/mol)

## COC(=O)c1nc(C(=O)O)cs1

{"ion_formed": "COC(=O)c1nc(C(=O)[O-])cs1", "atom": "O", "deprotonation_enthalpy_kj_per_mol": 1410}

## COC(=O)c1nc(C(C)=O)cs1

{"ion_formed": "[CH2-]C(=O)c1csc(C(=O)OC)n1", "atom": "C", "deprotonation_enthalpy_kj_per_mol": 1496}

## COC(=O)c1nc(C(N)=O)cs1

{"ion_formed": "COC(=O)c1nc(C([NH-])=O)cs1", "atom": "N", "deprotonation_enthalpy_kj_per_mol": 1490}

## COC(=O)c1nc(OC(C)=O)cs1

{"ion_formed": "[CH2-]C(=O)Oc1csc(C(=O)OC)n1", "atom": "C", "deprotonation_enthalpy_kj_per_mol": 1489}

## COC(=O)c1nc(S(C)(=O)=O)cs1

{"ion_formed": "[CH2-]S(=O)(=O)c1csc(C(=O)OC)n1", "atom": "C", "deprotonation_enthalpy_kj_per_mol": 1499}